Distorted molecules: calculated positions (bohr) and forces (hartree/bohr, ±0.00018); atoms in the order of the SMILES, hydrogens last

O=C(O)C/C=C\c1cccc(-c2cccs2)c1

Energy above the relaxed shape: 0.1862 hartree

29
positions, forces
O 4.442 -2.760 -2.209 -0.0540 0.0362 0.0057
C 5.049 -0.541 -2.578 0.0873 -0.1177 -0.0096
O 7.682 -0.526 -2.805 -0.0073 0.0718 -0.0059
C 3.792 1.769 -3.227 -0.0101 0.0421 -0.0292
C 4.232 3.856 -1.338 0.0562 -0.0482 -0.0666
C 3.111 4.318 0.718 -0.1272 -0.0034 0.0330
C 0.159 3.178 0.904 0.0670 0.2134 0.0680
C -1.567 5.287 1.999 -0.0661 -0.1781 -0.0283
C -4.100 4.289 2.474 0.1813 -0.0817 -0.0483
C -4.620 1.657 2.198 0.0388 0.0226 0.0038
C -2.853 -0.171 1.644 0.0359 0.0595 -0.0218
C -3.391 -2.748 1.048 -0.0252 0.0393 0.0423
C -1.956 -4.339 -0.158 -0.0020 -0.1154 -0.0094
C -2.978 -7.080 0.193 -0.0210 0.1205 0.0288
C -5.087 -7.066 1.682 -0.0065 -0.0128 -0.0129
S -5.945 -4.002 2.645 0.0025 -0.0293 -0.0071
C -0.283 0.845 1.140 -0.0752 -0.1202 -0.0001
H 8.324 -2.190 -2.633 -0.0078 -0.0144 0.0056
H 1.896 1.453 -3.728 -0.0307 -0.0105 0.0111
H 4.443 2.434 -5.133 0.0106 -0.0075 0.0188
H 6.082 4.480 -1.566 0.0306 0.0245 -0.0058
H 3.606 6.022 1.699 -0.0002 -0.0028 0.0169
H -1.259 7.115 1.931 0.0239 0.0863 -0.0015
H -5.489 5.294 2.871 -0.1211 0.0979 0.0395
H -6.484 1.245 2.489 -0.0472 -0.0192 0.0051
H -0.207 -4.211 -1.148 0.0082 0.0152 -0.0041
H -1.970 -8.343 -0.773 0.0260 -0.0645 -0.0295
H -6.374 -8.693 1.981 0.0120 0.0160 0.0031
H 1.054 -0.491 0.559 0.0213 -0.0194 -0.0016

C#CC[C@H](C#N)CCOC

Energy above the relaxed shape: 0.0262 hartree

21
positions, forces
C 2.535 -5.928 2.921 -0.0006 -0.0013 0.0007
C 3.318 -4.054 1.896 0.0000 0.0012 -0.0008
C 4.210 -1.772 0.628 0.0005 0.0036 -0.0026
C 2.009 -0.242 -0.504 0.0123 0.0253 -0.0168
C 3.103 2.024 -2.037 -0.1215 -0.2529 0.1629
N 3.856 3.595 -3.041 0.1051 0.2194 -0.1402
C 0.180 0.711 1.522 0.0022 0.0022 -0.0028
C -2.048 2.119 0.418 0.0000 -0.0007 0.0004
O -3.342 0.465 -1.223 -0.0001 0.0001 -0.0003
C -5.417 1.662 -2.389 -0.0001 0.0000 0.0006
H 1.860 -7.588 3.826 0.0002 0.0003 -0.0002
H 5.529 -2.289 -0.869 -0.0003 -0.0001 0.0006
H 5.244 -0.590 1.965 0.0002 -0.0003 0.0002
H 0.963 -1.437 -1.818 0.0017 0.0030 -0.0012
H -0.495 -0.919 2.584 0.0002 -0.0002 -0.0004
H 1.184 1.952 2.828 -0.0001 0.0000 0.0005
H -1.414 3.795 -0.622 0.0001 0.0002 0.0000
H -3.308 2.752 1.935 -0.0001 0.0002 0.0000
H -6.305 0.287 -3.624 0.0000 -0.0001 -0.0002
H -4.804 3.291 -3.503 0.0001 0.0001 -0.0002
H -6.791 2.301 -0.981 0.0000 0.0000 -0.0001